Computed bond lengths and angles of C#CCC/C=C\c1ccc([N+](=O)[O-])cc1 (isolated molecules, atoms numbered as in the SMILES, hydrogens last)

bond,length (Å)
C1#C2,1.205
C2-C3,1.462
C3-C4,1.536
C4-C5,1.497
C5=C6,1.340
C6-C7,1.470
C7:C8,1.399
C8:C9,1.388
C9:C10,1.385
C10-N11,1.467
N11=O12,1.222
N11-O13,1.222
C10:C14,1.387
C14:C15,1.386
C15:C7,1.400
C1-H16,1.061
C3-H17,1.090
C3-H18,1.091
C4-H19,1.093
C4-H20,1.089
C5-H21,1.084
C6-H22,1.084
C8-H23,1.080
C9-H24,1.078
C14-H25,1.078
C15-H26,1.081

angle,value (degrees)
C1-C2-C3,178.4
C2-C3-C4,112.6
C3-C4-C5,111.6
C4-C5-C6,127.7
C5-C6-C7,127.4
C6-C7-C8,122.6
C6-C7-C15,118.9
C8-C7-C15,118.5
C7-C8-C9,121.0
C8-C9-C10,118.6
C9-C10-N11,118.9
C9-C10-C14,122.2
N11-C10-C14,118.9
C10-N11-O12,117.6